**Isomers, calculated (gas phase, 298.15 K)**

**C5H10ClN (±0.7 kJ/mol)**

isomer: relative enthalpy (kJ/mol)
N[C@@H]1CC[C@@H](Cl)C1: 0
N[C@@H]1CC[C@H](Cl)C1: 5

**C11H15BBrN3O7S (±1.4 kJ/mol)**

COC(=O)O[C@@H](NC(=O)[C@@H]1CCOC1)[C@H](B(O)O)c1nc(Br)ns1: 0
COC(=O)O[C@@H](NC(=O)[C@H]1CCOC1)[C@@H](B(O)O)c1nc(Br)ns1: 14
COC(=O)O[C@@H](NC(=O)[C@H]1CCOC1)[C@H](B(O)O)c1nc(Br)ns1: 15
COC(=O)O[C@@H](NC(=O)[C@@H]1CCOC1)[C@@H](B(O)O)c1nc(Br)ns1: 24

**C18H34O4S (±1.4 kJ/mol)**

CC(C)(C)[C@@H]1C[C@@H]2C[C@H](O)CO[C@]2(S(C)(=O)=O)C[C@H]1C(C)(C)C: 0
CC(C)(C)[C@@H]1C[C@@]2(S(C)(=O)=O)OC[C@@H](O)C[C@H]2C[C@@H]1C(C)(C)C: 9
CC(C)(C)[C@@H]1C[C@H]2C[C@@H](O)CO[C@@]2(S(C)(=O)=O)C[C@H]1C(C)(C)C: 11
CC(C)(C)[C@@H]1C[C@@H]2C[C@H](O)CO[C@@]2(S(C)(=O)=O)C[C@@H]1C(C)(C)C: 43

**C4H5ClF3N (±1.7 kJ/mol)**

FC(F)(F)C/C=N/CCl: 0
C/N=C(/CCl)C(F)(F)F: 31

**C5H11BrN2 (±0.8 kJ/mol)**

C/N=C(\Br)CN(C)C: 0
C/N=C(/Br)CN(C)C: 24

**C5H10BN5O3 (±1 kJ/mol)**

Cn1ncnc1CNB(O)O/C=N/O: 0
Cn1ncnc1CNB(O)O/C=N\O: 6

**C7H7NO3 (±0.9 kJ/mol)**

N#CC(=O)/C=C/[C@@H](O)[C@@H]1CO1: 0
N#CC(=O)/C=C/[C@@H](O)[C@H]1CO1: 3
N#CC(=O)/C=C\[C@@H](O)[C@@H]1CO1: 12
N#CC(=O)/C=C\[C@@H](O)[C@H]1CO1: 15

**C9H19NO2S (±1 kJ/mol)**

CC(C)[C@@H]1CCC[C@H](S(C)(=O)=O)N1: 0
CC(C)[C@@H]1CCC[C@@H](S(C)(=O)=O)N1: 7